# Enthalpies of homolysis (computed, gas phase, 298.15 K, machine-learned potential, ±0.6 kcal/mol)

## C=CCCC(O)=CC(=O)OC

bond: radicals formed; enthalpy of homolysis (kcal/mol)
C-O: C=CCC[C]=CC(=O)OC + [OH] (hydroxyl radical); 119.2
C-C: [CH]=C(O)CCC=C + CO[C]=O; 117.7
C-H: C=CCCC(O)=[C]C(=O)OC + [H] (hydrogen atom); 117.5
C-H: [CH]=CCCC(O)=CC(=O)OC + [H] (hydrogen atom); 111.6
C-H: C=[C]CCC(O)=CC(=O)OC + [H] (hydrogen atom); 108.0
C-C: [CH2]CC=C + COC(=O)C=[C]O; 104.7
C-O: C=CCCC(O)=C[C]=O + C[O] (methoxy radical); 102.8
C-C: [CH]=C (vinyl radical) + [CH2]CC(O)=CC(=O)OC; 101.0
C-H: [CH2]OC(=O)C=C(O)CCC=C + [H] (hydrogen atom); 99.3
O-H: C=CCCC([O])=CC(=O)OC + [H] (hydrogen atom); 95.4
C-O: C=CCCC(O)=CC([O])=O + [CH3] (methyl radical); 90.7
C-H: C=CC[CH]C(O)=CC(=O)OC + [H] (hydrogen atom); 88.6
C-H: C=C[CH]CC(O)=CC(=O)OC + [H] (hydrogen atom); 85.7
C-C: [CH2]C=C (allyl radical) + [CH2]C(O)=CC(=O)OC; 64.2

## COC(O)(CSC)c1ccc(C)cc1

C-H: COC(O)(CSC)c1[c]cc(C)cc1 + [H] (hydrogen atom); 113.6
C-H: COC(O)(CSC)c1c[c]c(C)cc1 + [H] (hydrogen atom); 112.4
O-H: COC([O])(CSC)c1ccc(C)cc1 + [H] (hydrogen atom); 109.2
C-C: COC(O)(CSC)c1cc[c]cc1 + [CH3] (methyl radical); 103.4
C-C: CO[C](O)CSC + Cc1cc[c]cc1; 101.2
C-H: [CH2]OC(O)(CSC)c1ccc(C)cc1 + [H] (hydrogen atom); 97.5
C-H: COC(O)([CH]SC)c1ccc(C)cc1 + [H] (hydrogen atom); 96.7
C-H: [CH2]SCC(O)(OC)c1ccc(C)cc1 + [H] (hydrogen atom); 95.1
C-O: CO[C](CSC)c1ccc(C)cc1 + [OH] (hydroxyl radical); 93.0
C-H: [CH2]c1ccc(C(O)(CSC)OC)cc1 + [H] (hydrogen atom); 91.2
C-O: [CH3] (methyl radical) + CSCC([O])(O)c1ccc(C)cc1; 85.0
C-O: C[O] (methoxy radical) + CSC[C](O)c1ccc(C)cc1; 78.6
C-S: [CH2]C(O)(OC)c1ccc(C)cc1 + C[S]; 77.1
C-C: CO[C](O)c1ccc(C)cc1 + [CH2]SC; 75.3
C-S: COC(O)(C[S])c1ccc(C)cc1 + [CH3] (methyl radical); 74.1

## CC(C)(C)CC=CC(=O)CS(C)(=O)=O

C-H: CC(C)(C)CC=[C]C(=O)CS(C)(=O)=O + [H] (hydrogen atom); 112.5
C-H: CC(C)(C)C[C]=CC(=O)CS(C)(=O)=O + [H] (hydrogen atom); 106.4
C-H: [CH2]S(=O)(=O)CC(=O)C=CCC(C)(C)C + [H] (hydrogen atom); 104.6
C-C: [CH2]C(C)(C)C + [CH]=CC(=O)CS(C)(=O)=O; 104.3
C-H: [CH2]C(C)(C)CC=CC(=O)CS(C)(=O)=O + [H] (hydrogen atom); 102.1
C-C: [CH]=CCC(C)(C)C + CS(=O)(=O)C[C]=O; 101.9
C-H: CC(C)(C)CC=CC(=O)[CH]S(C)(=O)=O + [H] (hydrogen atom); 100.5
C-C: [CH3] (methyl radical) + C[C](C)CC=CC(=O)CS(C)(=O)=O; 87.5
C-C: CC(C)(C)CC=C[C]=O + [CH2]S(C)(=O)=O; 86.6
C-H: CC(C)(C)[CH]C=CC(=O)CS(C)(=O)=O + [H] (hydrogen atom); 84.7
C-S: CC(C)(C)CC=CC(=O)C[S](=O)=O + [CH3] (methyl radical); 74.4
C-C: C[C](C)C (tert-butyl radical) + [CH2]C=CC(=O)CS(C)(=O)=O; 71.0
C-S: [CH2]C(=O)C=CCC(C)(C)C + C[S](=O)=O; 66.5

## C=CC=CC[SiH3]

C-C: [CH]=C (vinyl radical) + [CH]=CC[SiH3]; 116.4
C-H: [CH]=CC=CC[SiH3] + [H] (hydrogen atom); 111.8
C-H: C=CC=[C]C[SiH3] + [H] (hydrogen atom); 107.9
C-H: C=C[C]=CC[SiH3] + [H] (hydrogen atom); 102.7
C-C: [CH]=CC=C + [CH2][SiH3]; 100.1
C-H: C=[C]C=CC[SiH3] + [H] (hydrogen atom); 99.9
Si-H: C=CC=CC[SiH2] + [H] (hydrogen atom); 91.9
C-H: C=CC=C[CH][SiH3] + [H] (hydrogen atom); 80.1
C-Si: [CH2]C=CC=C + [SiH3]; 67.0

## C=C(COC=Cc1cccs1)[Si](C)(C)C

C-C: [CH]=COCC(=C)[Si](C)(C)C + [c]1cccs1; 124.0
C-H: C=C(COC=Cc1cc[c]s1)[Si](C)(C)C + [H] (hydrogen atom); 117.6
C-H: C=C(COC=Cc1[c]ccs1)[Si](C)(C)C + [H] (hydrogen atom); 115.6
C-H: C=C(COC=Cc1c[c]cs1)[Si](C)(C)C + [H] (hydrogen atom); 115.1
C-H: C=C(CO[C]=Cc1cccs1)[Si](C)(C)C + [H] (hydrogen atom); 109.5
C-H: [CH]=C(COC=Cc1cccs1)[Si](C)(C)C + [H] (hydrogen atom); 109.1
C-Si: C=[C]COC=Cc1cccs1 + C[Si](C)C; 102.6
C-H: C=C(COC=[C]c1cccs1)[Si](C)(C)C + [H] (hydrogen atom); 102.3
C-O: C=C(C[O])[Si](C)(C)C + [CH]=Cc1cccs1; 102.0
C-H: [CH2][Si](C)(C)C(=C)COC=Cc1cccs1 + [H] (hydrogen atom); 101.3
C-Si: C=C(COC=Cc1cccs1)[Si](C)C + [CH3] (methyl radical); 92.3
C-C: C=[C][Si](C)(C)C + [CH2]OC=Cc1cccs1; 91.7
C-H: C=C([CH]OC=Cc1cccs1)[Si](C)(C)C + [H] (hydrogen atom); 84.5
C-O: [CH2]C(=C)[Si](C)(C)C + [O]C=Cc1cccs1; 41.1

## COc1ccc2nc(O)[nH]c2c1

C-O: COc1ccc2n[c][nH]c2c1 + [OH] (hydroxyl radical); 120.3
C-H: COc1c[c]c2nc(O)[nH]c2c1 + [H] (hydrogen atom); 114.4
C-H: COc1[c]c2[nH]c(O)nc2cc1 + [H] (hydrogen atom); 113.8
C-H: COc1[c]cc2nc(O)[nH]c2c1 + [H] (hydrogen atom); 112.9
C-O: C[O] (methoxy radical) + Oc1nc2cc[c]cc2[nH]1; 100.9
C-H: [CH2]Oc1ccc2nc(O)[nH]c2c1 + [H] (hydrogen atom); 97.1
N-H: COc1ccc2c(c1)[N]C(O)=N2 + [H] (hydrogen atom); 88.4
O-H: COc1ccc2nc([O])[nH]c2c1 + [H] (hydrogen atom); 77.2
C-O: [CH3] (methyl radical) + [O]c1ccc2nc(O)[nH]c2c1; 60.1